**Computed enthalpies of homolysis (gas phase, 298.15 K, some bonds left out, from a machine-learned potential, ±1.8 kJ/mol)**

**CC(C)C1C=N1**

bond: radicals formed | enthalpy of homolysis (kJ/mol)
C-C: C[CH]C + [CH]1C=N1 | 387.3
C-H: CC(C)C1[C]=N1 + [H] | 409.4
C-H: CC(C)[C]1C=N1 + [H] | 426.0
C-H: [CH2]C(C)C1C=N1 + [H] | 426.2

**COC(=O)C1C=N1**

C-O: [CH3] + [O]C(=O)C1C=N1 | 370.7
C-C: CO[C]=O + [CH]1C=N1 | 410.4
C-H: [CH2]OC(=O)C1C=N1 + [H] | 416.3
C-O: C[O] + O=[C]C1C=N1 | 421.8
C-H: COC(=O)C1[C]=N1 + [H] | 428.0
C-H: COC(=O)[C]1C=N1 + [H] | 436.5

**CS(=O)C1C=N1**

C-S: [CH3] + O=[S]C1C=N1 | 226.9
C-S: C[S]=O + [CH]1C=N1 | 241.4
C-H: CS(=O)[C]1C=N1 + [H] | 427.4
C-H: [CH2]S(=O)C1C=N1 + [H] | 430.5
C-H: CS(=O)C1[C]=N1 + [H] | 433.0

**C[Si](C)(C)C1C=N1**

C-H: C[Si](C)(C)[C]1C=N1 + [H] | 384.3
C-Si: [CH3] + C[Si](C)C1C=N1 | 384.3
C-Si: C[Si](C)C + [CH]1C=N1 | 388.2
C-H: C[Si](C)(C)C1[C]=N1 + [H] | 407.8
C-H: [CH2][Si](C)(C)C1C=N1 + [H] | 423.2

**FC(F)(F)C1C=N1**

C-C: F[C](F)F + [CH]1C=N1 | 427.4
C-H: FC(F)(F)C1[C]=N1 + [H] | 437.1
C-H: FC(F)(F)[C]1C=N1 + [H] | 443.8
C-F: [F] + F[C](F)C1C=N1 | 521.1

**N#CC1C=N1**

C-H: N#C[C]1C=N1 + [H] | 422.4
C-H: N#CC1[C]=N1 + [H] | 425.9
C-C: [C]#N + [CH]1C=N1 | 510.0

**N#CCC1C=N1**

C-C: [CH2]C#N + [CH]1C=N1 | 361.8
C-H: N#C[CH]C1C=N1 + [H] | 369.1
C-H: N#CCC1[C]=N1 + [H] | 423.4
C-H: N#CC[C]1C=N1 + [H] | 432.9

**NCC1C=N1**

C-C: [CH2]N + [CH]1C=N1 | 367.0
C-H: NCC1[C]=N1 + [H] | 413.9
N-H: [NH]CC1C=N1 + [H] | 421.6
C-H: NC[C]1C=N1 + [H] | 430.1